**Computed reaction enthalpies from bond strengths (gas phase, 298.15 K, bond dissociation enthalpies in kJ/mol, ±2 kJ/mol)**

O=C(O)COC(=O)CCc1ccccc1 + bromine (BrBr) → O=C(O)COC(=O)CCBr + bromobenzene (Brc1ccccc1)
Broken: C-C in O=C(O)COC(=O)CCc1ccccc1 432.0, Br-Br in bromine (BrBr) 192.5
Formed: C-Br in O=C(O)COC(=O)CCBr 294.9, C-Br in bromobenzene (Brc1ccccc1) 343.3
ΔH = 624.5 - 638.2 = -13.7 kJ/mol

CCCN(C)C(=O)CSC + hydrogen chloride (Cl) → chloroethane (CCCl) + CSCC(=O)N(C)C
Broken: C-C in CCCN(C)C(=O)CSC 343.5, Cl-H in hydrogen chloride (Cl) 431.1
Formed: C-Cl in chloroethane (CCCl) 354.2, C-H in CSCC(=O)N(C)C 389.0
ΔH = 774.6 - 743.2 = 31.4 kJ/mol